## Effects of one substituent (calculated, isolated molecules, 298.15 K, from a machine-learned potential, ±0.6 kcal/mol)

### Addition of methanol to the carbonyl group with CO

substituent: molecule; product; reaction enthalpy (kcal/mol)
- cyano: CC(=O)NCC(C#N)CC=O; COC(O)CC(C#N)CNC(C)=O; -11.7
- isopropyl: CC(=O)NCC(CC=O)C(C)C; COC(O)CC(CNC(C)=O)C(C)C; -10.3
- hydroxy: CC(=O)NCC(O)CC=O; COC(O)CC(O)CNC(C)=O; -13.0
- H: CC(=O)NCCCC=O; COC(O)CCCNC(C)=O; -10.5
- dimethylamino: CC(=O)NCC(CC=O)N(C)C; COC(O)CC(CNC(C)=O)N(C)C; -12.0
- methyl: CC(=O)NCC(C)CC=O; COC(O)CC(C)CNC(C)=O; -8.9

### Bond dissociation enthalpy

substituent: molecule; product; bond dissociation enthalpy (kcal/mol)
- 4-methoxyphenyl: COc1ccc(CC(=O)NCC2CC2)cc1; COc1ccc(CC(=O)N[CH]C2CC2)cc1 + [H]; 92.0
- methoxy: COCC(=O)NCC1CC1; COCC(=O)N[CH]C1CC1 + [H]; 92.4
- mercapto: O=C(CS)NCC1CC1; O=C(CS)N[CH]C1CC1 + [H]; 92.1
- diazomethyl: [N-]=[N+]=CCC(=O)NCC1CC1; [N-]=[N+]=CCC(=O)N[CH]C1CC1 + [H]; 92.5
- methyl: CCC(=O)NCC1CC1; CCC(=O)N[CH]C1CC1 + [H]; 92.3
- benzyl: O=C(CCc1ccccc1)NCC1CC1; O=C(CCc1ccccc1)N[CH]C1CC1 + [H]; 92.4
- aminomethyl: NCCC(=O)NCC1CC1; NCCC(=O)N[CH]C1CC1 + [H]; 91.6
- hydroxy: O=C(CO)NCC1CC1; O=C(CO)N[CH]C1CC1 + [H]; 93.2
- chloro: O=C(CCl)NCC1CC1; O=C(CCl)N[CH]C1CC1 + [H]; 92.3
- amino: NCC(=O)NCC1CC1; NCC(=O)N[CH]C1CC1 + [H]; 91.8
- bromo: O=C(CBr)NCC1CC1; O=C(CBr)N[CH]C1CC1 + [H]; 92.3
- cyano: N#CCC(=O)NCC1CC1; N#CCC(=O)N[CH]C1CC1 + [H]; 92.4

- acetoxy: CC(=O)OC(Br)CC1CCC1; CC(=O)O[CH]Br + [CH2]C1CCC1; 91.7
- tert-butyl: CC(C)(C)C(Br)CC1CCC1; CC(C)(C)[CH]Br + [CH2]C1CCC1; 87.2
- methoxycarbonyl: COC(=O)C(Br)CC1CCC1; COC(=O)[CH]Br + [CH2]C1CCC1; 83.9
- H: BrCCC1CCC1; [CH2]Br + [CH2]C1CCC1; 89.3
- 2-furyl: BrC(CC1CCC1)c1ccco1; Br[CH]c1ccco1 + [CH2]C1CCC1; 76.5
- silyl: [SiH3]C(Br)CC1CCC1; [SiH3][CH]Br + [CH2]C1CCC1; 84.7